**Computed geometry and vibrations (isolated molecules, Å, at the energy minimum)**

CC(=O)C[C@@H]1C=CCC[C@H]1C1CCC1, C13H20O:

Harmonic vibrations (cm^-1): 32, 46, 68, 81, 114, 123, 136, 167, 175, 259, 282, 323, 387, 399, 422, 447, 510, 543, 572, 585, 646, 707, 749, 792, 793, 818, 826, 872, 908, 911, 938, 942, 958, 973, 981, 994, 1013, 1024, 1038, 1058, 1074, 1092, 1121, 1130, 1152, 1172, 1190, 1204, 1223, 1250, 1257, 1260, 1266, 1267, 1273, 1292, 1296, 1312, 1341, 1360, 1364, 1384, 1390, 1396, 1418, 1435, 1471, 1475, 1481, 1485, 1489, 1490, 1501, 1517, 1702, 1766, 3005, 3012, 3017, 3032, 3040, 3041, 3042, 3044, 3051, 3066, 3068, 3084, 3107, 3110, 3111, 3112, 3130, 3142, 3161, 3167
Zero-point energy: 798 kJ/mol
Entropy at 298.15 K (vibrations below 60 cm^-1 counted as 60): 497.5 J/(mol K)
Rotational constants (GHz): 0.791, 0.570, 0.412

34
CC(=O)C[C@@H]1C=CCC[C@H]1C1CCC1
H 0.241 2.711 -0.895
H 0.469 2.199 -3.332
H 1.697 1.747 -0.563
H 2.202 2.052 -2.987
C 0.159 -0.493 -0.170
C -1.723 -1.931 -1.053
H -3.684 -1.319 -0.209
C -2.156 -0.309 0.794
H 2.421 1.449 3.334
H 1.867 -0.332 -2.310
H -0.282 -1.662 2.338
H -2.070 -2.963 -1.126
C -0.699 0.003 1.003
H -1.813 -1.515 -2.061
H 1.205 -0.541 0.154
H 0.489 -0.304 -3.429
C 1.450 1.308 2.872
C 1.175 -0.168 2.714
H -0.945 0.651 -1.628
H -2.859 0.197 1.446
O 2.054 -0.990 2.856
C 0.818 1.842 -1.204
H 0.386 -2.263 -1.382
H 0.672 1.790 3.464
H -0.148 -2.579 0.256
C 0.955 0.201 -2.585
H 1.450 1.783 1.889
C -0.236 -0.574 2.354
C 1.209 1.720 -2.693
C -2.615 -1.166 -0.121
C -0.270 -1.900 -0.590
C 0.094 0.481 -1.332
H -0.909 -0.217 3.139
H -0.603 1.093 1.058

CC(=O)C[C@@H]1C=CCC[C@H]1CC(=O)O, C11H16O3:

Harmonic vibrations (cm^-1): 51, 57, 80, 98, 108, 131, 144, 172, 209, 260, 267, 317, 346, 360, 418, 466, 496, 513, 530, 559, 605, 640, 650, 693, 740, 807, 841, 879, 890, 905, 930, 950, 977, 989, 1020, 1036, 1054, 1101, 1108, 1123, 1126, 1164, 1184, 1199, 1211, 1227, 1265, 1280, 1290, 1298, 1334, 1341, 1378, 1383, 1386, 1403, 1407, 1431, 1438, 1450, 1454, 1476, 1484, 1488, 1497, 1706, 1766, 1802, 3007, 3013, 3016, 3019, 3030, 3041, 3044, 3064, 3074, 3084, 3102, 3118, 3140, 3160, 3170, 3773
Zero-point energy: 671 kJ/mol
Entropy at 298.15 K (vibrations below 60 cm^-1 counted as 60): 494.6 J/(mol K)
Rotational constants (GHz): 1.036, 0.531, 0.402

30
CC(=O)C[C@@H]1C=CCC[C@H]1CC(=O)O
H -3.380 -0.682 1.142
C 1.758 1.059 -1.132
O 2.402 0.030 -1.127
H -1.844 0.151 -2.500
H 1.989 3.039 -1.925
C -2.933 -1.367 0.415
C 0.246 1.068 -1.149
H -1.187 -2.613 0.278
H -0.109 1.847 -0.473
H 3.489 2.299 -1.300
H 2.230 2.894 -0.188
C 2.420 2.410 -1.147
C -1.794 -0.271 -1.502
H -1.531 -2.044 1.904
H -0.934 0.287 1.159
H 0.177 -1.050 -1.326
H 0.622 -1.579 2.184
C 1.628 0.192 1.760
H 1.414 -1.565 0.626
C -2.912 -0.728 -0.939
C -0.432 -0.271 -0.852
C -0.538 -0.598 0.649
H -0.026 1.398 -2.158
H -3.574 -2.250 0.396
O 2.806 -0.222 2.261
H 3.278 0.573 2.539
H -3.847 -0.651 -1.481
C 0.796 -0.967 1.295
C -1.527 -1.747 0.854
O 1.316 1.358 1.736

CC(=O)C[C@@H]1C=CCC[C@@H]1N(C)C, C11H19NO:

Harmonic vibrations (cm^-1): 53, 64, 95, 133, 145, 155, 170, 218, 251, 256, 282, 319, 355, 366, 390, 442, 453, 485, 502, 515, 590, 598, 706, 738, 823, 839, 857, 906, 916, 952, 986, 994, 1005, 1026, 1041, 1062, 1073, 1098, 1107, 1117, 1137, 1170, 1185, 1195, 1208, 1231, 1268, 1276, 1291, 1305, 1341, 1349, 1374, 1378, 1384, 1396, 1417, 1430, 1445, 1465, 1472, 1477, 1485, 1487, 1496, 1501, 1506, 1516, 1521, 1708, 1766, 2911, 2942, 2952, 3016, 3032, 3040, 3042, 3054, 3066, 3082, 3090, 3098, 3108, 3114, 3130, 3148, 3153, 3159, 3172
Zero-point energy: 751 kJ/mol
Entropy at 298.15 K (vibrations below 60 cm^-1 counted as 60): 479.4 J/(mol K)
Rotational constants (GHz): 1.096, 0.660, 0.517

32
CC(=O)C[C@@H]1C=CCC[C@@H]1N(C)C
H 1.325 0.326 2.905
H -3.296 1.218 1.592
H -2.132 -0.005 2.091
C 0.234 1.099 -2.312
H -0.925 -1.465 -1.044
C 0.770 -0.337 -0.325
H 0.426 0.201 -4.191
C -2.310 1.068 2.035
O -0.522 2.567 1.562
C 0.164 -1.477 -1.138
C 1.564 0.320 1.842
C -1.219 1.250 -0.291
H 0.817 1.821 -0.418
H 1.566 1.351 1.502
C 0.202 1.009 -0.813
H 0.452 -1.774 2.717
H -1.841 0.367 -0.437
C -1.260 1.693 1.158
N 0.560 -0.455 1.124
H -2.281 1.509 3.027
H 2.571 -0.103 1.711
H 0.109 2.087 -2.741
H -0.035 -2.036 -3.211
C 0.397 0.050 -3.119
C 0.560 -1.348 -2.606
H 1.601 -1.661 -2.733
H -0.260 -2.392 1.232
C 0.569 -1.816 1.635
H 0.508 -2.440 -0.768
H 1.507 -2.350 1.419
H 1.853 -0.339 -0.539
H -1.675 2.061 -0.868